Calculated isomers (gas phase, 298.15 K)

**C8H8FNO2S (±1 kJ/mol)**

isomer: ΔH relative to the lowest isomer listed (kJ/mol)
O=C(CCF)O/N=C\c1cccs1: 0.0
O=C(CCF)O/N=C/c1cccs1: 2.4

**C4H10BrNS (±1.4 kJ/mol)**

CS[C@@H](CN)CBr: 0.0
CN(C)CSCBr: 48.2

**C11H15N2O2PS2 (±1.2 kJ/mol)**

C[C@@H](c1snc2ncccc12)[P@](C)CS(C)(=O)=O: 0.0
C[C@@H](c1snc2ncccc12)[P@@](C)CS(C)(=O)=O: 0.4

**C13H9FO2 (±3 kJ/mol)**

O=C(O)c1ccc(-c2ccc(F)cc2)cc1: 0.0
O=C(O)c1cccc(-c2ccc(F)cc2)c1: 0.7
O=C=C(Cc1ccc(F)cc1)c1ccco1: 227.4
O=C=C(Cc1ccco1)c1ccc(F)cc1: 227.8

**C7H15NS (±0.8 kJ/mol)**

NC[C@@H]1CCCC[C@H]1S: 0.0
NC[C@@H]1CCCC[C@@H]1S: 4.0

**C14H23N3O2S (±1.3 kJ/mol)**

O=C(OC1NCCN1)[C@@H]1CC[C@@H]2CN[C@@H]3S[C@@H]3[C@@H]2CC1: 0.0
O=C(OC1NCCN1)[C@@H]1CC[C@@H]2CN[C@@H]3S[C@H]3[C@@H]2CC1: 138.2
O=C(OC1NCCN1)[C@@H]1CC[C@@H]2CN[C@H]3S[C@@H]3[C@H]2CC1: 140.2
O=C(OC1NCCN1)[C@@H]1CC[C@@H]2CN[C@H]3S[C@@H]3[C@@H]2CC1: 148.8

**C12H14N4O6S (±1.4 kJ/mol)**

COC(=O)[C@@H]1CCOC[C@H]1S(=O)(=O)Nc1ccc2nnoc2n1: 0.0
COC(=O)[C@@H]1CCOC[C@@H]1S(=O)(=O)Nc1ccc2nnoc2n1: 0.2

**C4H7N5O2S (±2 kJ/mol)**

NS(=O)(=O)CNc1ncncn1: 0.0
NNc1nnc([C@@H](O)C(N)=O)s1: 101.8
CNc1cnc(S(N)(=O)=O)nn1: 170.4